**Computed conformers (gas phase, atoms numbered as in the SMILES, hydrogens last, ±0.1 kcal/mol)**

FC(F)OCC[C@H]1CCCNCO1

conformer: shape, energy above the lowest (kcal/mol)
1: F1-C2-O4-C5 170°; C2-O4-C5-C6 169°; O4-C5-C6-C7 -63°; C5-C6-C7-C8 -178°, 0.00
2: F1-C2-O4-C5 58°; C2-O4-C5-C6 177°; O4-C5-C6-C7 -66°; C5-C6-C7-C8 175°, 0.50
3: F1-C2-O4-C5 58°; C2-O4-C5-C6 180°; O4-C5-C6-C7 -178°; C5-C6-C7-C8 -180°, 1.34
4: F1-C2-O4-C5 69°; C2-O4-C5-C6 174°; O4-C5-C6-C7 54°; C5-C6-C7-C8 60°, 1.75
5: F1-C2-O4-C5 62°; C2-O4-C5-C6 103°; O4-C5-C6-C7 -179°; C5-C6-C7-C8 -178°, 1.81

CS[C@H](O)C(=O)CC1CCC1

1: C1-S2-C3-O4 57°; S2-C3-O4-H16 -104°; S2-C3-C5-O6 105°; C3-C5-C7-C8 145°; C5-C7-C8-C9 -69°; hydrogen bond O4-H···O6 2.01 Å, 0.00
2: C1-S2-C3-O4 57°; S2-C3-O4-H16 -107°; S2-C3-C5-O6 109°; C3-C5-C7-C8 -108°; C5-C7-C8-C9 174°; hydrogen bond O4-H···O6 2.00 Å, 0.77
3: C1-S2-C3-O4 -58°; S2-C3-O4-H16 -100°; S2-C3-C5-O6 111°; C3-C5-C7-C8 175°; C5-C7-C8-C9 -69°; hydrogen bond O4-H···O6 2.02 Å, 1.66
4: C1-S2-C3-O4 60°; S2-C3-O4-H16 -108°; S2-C3-C5-O6 109°; C3-C5-C7-C8 -175°; C5-C7-C8-C9 73°; hydrogen bond O4-H···O6 1.99 Å, 1.67
5: C1-S2-C3-O4 52°; S2-C3-O4-H16 -102°; S2-C3-C5-O6 103°; C3-C5-C7-C8 147°; C5-C7-C8-C9 61°; hydrogen bond O4-H···O6 2.02 Å, 1.87

C=CO[C@H](C=C)/C=C/CC(=O)O

1: C1-C2-O3-C4 -1°; C2-O3-C4-C5 -164°; O3-C4-C5-C6 126°; O3-C4-C7-C8 -132°; C7-C8-C9-C10 -126°, 0.00
2: C1-C2-O3-C4 2°; C2-O3-C4-C5 -78°; O3-C4-C5-C6 135°; O3-C4-C7-C8 -1°; C7-C8-C9-C10 126°, 0.30
3: C1-C2-O3-C4 2°; C2-O3-C4-C5 -78°; O3-C4-C5-C6 -152°; O3-C4-C7-C8 -130°; C7-C8-C9-C10 120°, 0.34
4: C1-C2-O3-C4 177°; C2-O3-C4-C5 -170°; O3-C4-C5-C6 -3°; O3-C4-C7-C8 -123°; C7-C8-C9-C10 -128°, 0.42
5: C1-C2-O3-C4 7°; C2-O3-C4-C5 -82°; O3-C4-C5-C6 -8°; O3-C4-C7-C8 -126°; C7-C8-C9-C10 -118°, 0.60

CC(=O)Nc1[nH]c([Si](C)(C)C)cc1CSc1nnsn1

1: C1-C2-N4-C5 173°; C2-N4-C5-N6 -2°; N6-C7-Si8-C9 -179°; C12-C13-C14-S15 -131°; C13-C14-S15-C16 53°; hydrogen bond N6-H···O3 2.02 Å, 0.00
2: C1-C2-N4-C5 174°; C2-N4-C5-N6 -3°; N6-C7-Si8-C9 -51°; C12-C13-C14-S15 -134°; C13-C14-S15-C16 54°; hydrogen bond N6-H···O3 2.01 Å, 0.01
3: C1-C2-N4-C5 178°; C2-N4-C5-N6 -4°; N6-C7-Si8-C9 -73°; C12-C13-C14-S15 -134°; C13-C14-S15-C16 50°; hydrogen bond N6-H···O3 2.02 Å, 0.03
4: C1-C2-N4-C5 -178°; C2-N4-C5-N6 5°; N6-C7-Si8-C9 -176°; C12-C13-C14-S15 114°; C13-C14-S15-C16 174°; hydrogen bond N6-H···O3 2.03 Å, 0.27
5: C1-C2-N4-C5 176°; C2-N4-C5-N6 -3°; N6-C7-Si8-C9 -166°; C12-C13-C14-S15 -115°; C13-C14-S15-C16 -175°; hydrogen bond N6-H···O3 2.02 Å, 0.33

O=C(O)C/C(=C/c1ccco1)C1CC1

1: O1-C2-O3-H15 1°; O1-C2-C4-C5 5°; C2-C4-C5-C6 -116°; C5-C6-C7-C8 -16°; C4-C5-C12-C13 124°, 0.00
2: O1-C2-O3-H15 0°; O1-C2-C4-C5 137°; C2-C4-C5-C6 116°; C5-C6-C7-C8 -19°; C4-C5-C12-C13 -2°, 0.18
3: O1-C2-O3-H15 -1°; O1-C2-C4-C5 -16°; C2-C4-C5-C6 120°; C5-C6-C7-C8 -174°; C4-C5-C12-C13 -43°, 1.17

O=C(O)C[C@H](O)CC(=O)CCCl

1: O1-C2-O3-H13 1°; O1-C2-C4-C5 13°; C2-C4-C5-O6 -60°; C4-C5-O6-H17 59°; C4-C5-C7-C8 67°; hydrogen bond O6-H···O1 2.03 Å, 0.00
2: O1-C2-O3-H13 1°; O1-C2-C4-C5 15°; C2-C4-C5-O6 -61°; C4-C5-O6-H17 58°; C4-C5-C7-C8 67°; hydrogen bond O6-H···O1 2.02 Å, 0.46
3: O1-C2-O3-H13 -1°; O1-C2-C4-C5 -15°; C2-C4-C5-O6 60°; C4-C5-O6-H17 -58°; C4-C5-C7-C8 -66°; hydrogen bond O6-H···O1 2.07 Å, 0.62
4: O1-C2-O3-H13 -1°; O1-C2-C4-C5 -10°; C2-C4-C5-O6 60°; C4-C5-O6-H17 -59°; C4-C5-C7-C8 -68°; hydrogen bond O6-H···O1 2.10 Å, 1.04
5: O1-C2-O3-H13 1°; O1-C2-C4-C5 10°; C2-C4-C5-O6 -61°; C4-C5-O6-H17 61°; C4-C5-C7-C8 -70°; hydrogen bond O6-H···O1 2.08 Å, 1.15